Conformers (computed, gas phase, atoms numbered as in the SMILES, hydrogens last, from a machine-learned potential, ±0.004 eV):

O=C(O)c1ccc(OC(F)(F)F)o1

{"conformer": "1", "shape": "O1-C2-O3-H14 0°; O1-C2-C4-C5 -1°; C6-C7-O8-C9 0°; C7-O8-C9-F10 60°", "energy_above_the_lowest_ev": 0.000}
{"conformer": "2", "shape": "O1-C2-O3-H14 0°; O1-C2-C4-C5 180°; C6-C7-O8-C9 0°; C7-O8-C9-F10 180°", "energy_above_the_lowest_ev": 0.002}
{"conformer": "3", "shape": "O1-C2-O3-H14 0°; O1-C2-C4-C5 0°; C6-C7-O8-C9 180°; C7-O8-C9-F10 -61°", "energy_above_the_lowest_ev": 0.057}
{"conformer": "4", "shape": "O1-C2-O3-H14 0°; O1-C2-C4-C5 180°; C6-C7-O8-C9 -180°; C7-O8-C9-F10 -61°", "energy_above_the_lowest_ev": 0.060}
{"conformer": "5", "shape": "O1-C2-O3-H14 180°; O1-C2-C4-C5 1°; C6-C7-O8-C9 0°; C7-O8-C9-F10 -61°", "energy_above_the_lowest_ev": 0.107}

C=C[C@H]1C(=O)OC[C@H]1S(C)(=O)=O

{"conformer": "1", "shape": "C1-C2-C3-C4 10°; C7-C8-S9-C10 67°", "energy_above_the_lowest_ev": 0.000}
{"conformer": "2", "shape": "C1-C2-C3-C4 112°; C7-C8-S9-C10 173°", "energy_above_the_lowest_ev": 0.019}
{"conformer": "3", "shape": "C1-C2-C3-C4 -160°; C7-C8-S9-C10 78°", "energy_above_the_lowest_ev": 0.048}
{"conformer": "4", "shape": "C1-C2-C3-C4 3°; C7-C8-S9-C10 -77°", "energy_above_the_lowest_ev": 0.051}
{"conformer": "5", "shape": "C1-C2-C3-C4 -5°; C7-C8-S9-C10 46°", "energy_above_the_lowest_ev": 0.075}

C=CCCP(C)(C)=O

{"conformer": "1", "shape": "C1-C2-C3-C4 -120°; C2-C3-C4-P5 -175°; C3-C4-P5-C6 178°", "energy_above_the_lowest_ev": 0.000}
{"conformer": "2", "shape": "C1-C2-C3-C4 1°; C2-C3-C4-P5 178°; C3-C4-P5-C6 74°", "energy_above_the_lowest_ev": 0.005}
{"conformer": "3", "shape": "C1-C2-C3-C4 117°; C2-C3-C4-P5 -178°; C3-C4-P5-C6 176°", "energy_above_the_lowest_ev": 0.008}
{"conformer": "4", "shape": "C1-C2-C3-C4 118°; C2-C3-C4-P5 -74°; C3-C4-P5-C6 -164°", "energy_above_the_lowest_ev": 0.011}
{"conformer": "5", "shape": "C1-C2-C3-C4 -121°; C2-C3-C4-P5 -73°; C3-C4-P5-C6 -73°", "energy_above_the_lowest_ev": 0.023}

Cc1ccc(N(C(=O)O)C(C)(C)C)cc1

{"conformer": "1", "shape": "C4-C5-N6-C7 -89°; C5-N6-C7-O8 179°; N6-C7-O9-H21 180°; C5-N6-C10-C11 1°", "energy_above_the_lowest_ev": 0.000}
{"conformer": "2", "shape": "C4-C5-N6-C7 -99°; C5-N6-C7-O8 -171°; N6-C7-O9-H21 180°; C5-N6-C10-C11 -133°", "energy_above_the_lowest_ev": 0.002}
{"conformer": "3", "shape": "C4-C5-N6-C7 81°; C5-N6-C7-O8 -170°; N6-C7-O9-H21 0°; C5-N6-C10-C11 -132°", "energy_above_the_lowest_ev": 0.147}
{"conformer": "4", "shape": "C4-C5-N6-C7 -89°; C5-N6-C7-O8 179°; N6-C7-O9-H21 0°; C5-N6-C10-C11 121°", "energy_above_the_lowest_ev": 0.148}